Enthalpies of isomers, computed (isolated molecules, 298.15 K):

C11H15NSi (±0.6 kcal/mol):

{"isomer": "C[Si](C)(C)c1c[nH]c2ccccc12", "delta_h_relative_to_the_lowest_isomer_listed_kcal_per_mol": 0.0}
{"isomer": "C[Si](C)(C)Cc1cccc(C#N)c1", "delta_h_relative_to_the_lowest_isomer_listed_kcal_per_mol": 7.5}
{"isomer": "C[Si](C)(C)c1cccc(CC#N)c1", "delta_h_relative_to_the_lowest_isomer_listed_kcal_per_mol": 12.1}
{"isomer": "C[Si](C)(C)c1ccc(CC#N)cc1", "delta_h_relative_to_the_lowest_isomer_listed_kcal_per_mol": 12.2}
{"isomer": "CC(C)[SiH2]Cc1ccc(C#N)cc1", "delta_h_relative_to_the_lowest_isomer_listed_kcal_per_mol": 32.1}
{"isomer": "CC#Cc1ncccc1[Si](C)(C)C", "delta_h_relative_to_the_lowest_isomer_listed_kcal_per_mol": 44.4}
{"isomer": "CC#Cc1cccnc1[Si](C)(C)C", "delta_h_relative_to_the_lowest_isomer_listed_kcal_per_mol": 45.4}
{"isomer": "C#CCc1ncccc1[Si](C)(C)C", "delta_h_relative_to_the_lowest_isomer_listed_kcal_per_mol": 50.8}
{"isomer": "C=C[C@@H](N/C=C/[SiH3])c1ccccc1", "delta_h_relative_to_the_lowest_isomer_listed_kcal_per_mol": 66.6}

C10H13NO5 (±0.7 kcal/mol):

{"isomer": "O=[N+]([O-])c1ccc(CC(O)(O)CCO)cc1", "delta_h_relative_to_the_lowest_isomer_listed_kcal_per_mol": 0.0}
{"isomer": "COC[C@@](O)(OC)c1ccc([N+](=O)[O-])cc1", "delta_h_relative_to_the_lowest_isomer_listed_kcal_per_mol": 25.3}
{"isomer": "COCOCOCc1ccc([N+](=O)[O-])cc1", "delta_h_relative_to_the_lowest_isomer_listed_kcal_per_mol": 34.4}

C15H20O (±0.3 kcal/mol):

{"isomer": "C=C[C@@H](C[C@H](C=C)c1ccc(C)cc1)OC", "delta_h_relative_to_the_lowest_isomer_listed_kcal_per_mol": 0.0}
{"isomer": "C=C[C@H](C[C@H](C=C)OC)c1ccc(C)cc1", "delta_h_relative_to_the_lowest_isomer_listed_kcal_per_mol": 0.8}

C15H20O2S2 (±0.3 kcal/mol):

{"isomer": "OCc1cccc([C@@H](O)[C@@]23CCCC[C@@H]2SCS3)c1", "delta_h_relative_to_the_lowest_isomer_listed_kcal_per_mol": 0.0}
{"isomer": "OCc1cccc([C@@H](O)[C@]23CCCC[C@H]2SCS3)c1", "delta_h_relative_to_the_lowest_isomer_listed_kcal_per_mol": 0.2}
{"isomer": "OCc1cccc([C@@H](O)[C@@]23CCCC[C@H]2SCS3)c1", "delta_h_relative_to_the_lowest_isomer_listed_kcal_per_mol": 4.0}
{"isomer": "OCc1cccc([C@@H](O)[C@]23CCCC[C@@H]2SCS3)c1", "delta_h_relative_to_the_lowest_isomer_listed_kcal_per_mol": 4.9}

C6H12OS (±0.18 kcal/mol):

{"isomer": "CO[C@@H]1CCC[C@@H]1S", "delta_h_relative_to_the_lowest_isomer_listed_kcal_per_mol": 0.0}
{"isomer": "CO[C@@H]1CCC[C@H]1S", "delta_h_relative_to_the_lowest_isomer_listed_kcal_per_mol": 0.0}

C6H13FN2O2 (±0.2 kcal/mol):

{"isomer": "C[C@@H]1C[C@H](F)CO[C@@H](NO)N1", "delta_h_relative_to_the_lowest_isomer_listed_kcal_per_mol": 0.0}
{"isomer": "C[C@@H]1C[C@@H](F)CO[C@H](NO)N1", "delta_h_relative_to_the_lowest_isomer_listed_kcal_per_mol": 0.3}
{"isomer": "C[C@@H]1C[C@H](F)CO[C@H](NO)N1", "delta_h_relative_to_the_lowest_isomer_listed_kcal_per_mol": 0.4}
{"isomer": "C[C@@H]1C[C@@H](F)CO[C@@H](NO)N1", "delta_h_relative_to_the_lowest_isomer_listed_kcal_per_mol": 1.0}

C7H13NO2 (±0.2 kcal/mol):

{"isomer": "CC[C@@H]1NC[C@H]1C(=O)OC", "delta_h_relative_to_the_lowest_isomer_listed_kcal_per_mol": 0.0}
{"isomer": "CC[C@@H]1NC[C@@H]1C(=O)OC", "delta_h_relative_to_the_lowest_isomer_listed_kcal_per_mol": 1.5}

C15H14F3NO2 (±0.9 kcal/mol):

{"isomer": "COc1cc(CN)c2cc(C(F)(F)F)cc(C(C)=O)c2c1", "delta_h_relative_to_the_lowest_isomer_listed_kcal_per_mol": 0.0}
{"isomer": "FC(F)(F)O[C@@]12NCOC[C@@H]1C[C@@H]2C#Cc1ccccc1", "delta_h_relative_to_the_lowest_isomer_listed_kcal_per_mol": 54.4}
{"isomer": "FC(F)(F)O[C@@]12CC[C@]1(C#Cc1ccc[nH]1)CO[C@@H]1C[C@@H]12", "delta_h_relative_to_the_lowest_isomer_listed_kcal_per_mol": 82.5}